**Proton affinities (calculated, isolated molecules, 298.15 K, machine-learned potential, ±2 kJ/mol)**

COc1ccc(CC(=S)OCCC#N)cc1:

{"ion_formed": "COc1ccc(CC(=[SH+])OCCC#N)cc1", "atom": "S", "proton_affinity_kj_per_mol": 868.2}
{"ion_formed": "COc1ccc(CC(=S)OCCC#[NH+])cc1", "atom": "N", "proton_affinity_kj_per_mol": 838.9}
{"ion_formed": "C[OH+]c1ccc(CC(=S)OCCC#N)cc1", "atom": "O", "proton_affinity_kj_per_mol": 815.6}
{"ion_formed": "COc1ccc(CC(=S)[OH+]CCC#N)cc1", "atom": "O", "proton_affinity_kj_per_mol": 742.3}

COc1ccc(COC(C)=S)cc1:

{"ion_formed": "COc1ccc(COC(C)=[SH+])cc1", "atom": "S", "proton_affinity_kj_per_mol": 879.8}
{"ion_formed": "C[OH+]c1ccc(COC(C)=S)cc1", "atom": "O", "proton_affinity_kj_per_mol": 784.3}

CP(C)CC(=S)OCC(=O)O:

{"ion_formed": "C[PH+](C)CC(=S)OCC(=O)O", "atom": "P", "proton_affinity_kj_per_mol": 962.6}
{"ion_formed": "CP(C)CC(=[SH+])OCC(=O)O", "atom": "S", "proton_affinity_kj_per_mol": 862.0}
{"ion_formed": "CP(C)CC(=S)[OH+]CC(=O)O", "atom": "O", "proton_affinity_kj_per_mol": 759.1}